Calculated electron affinities of radicals (gas phase, 298.15 K, machine-learned potential, ±0.5 kcal/mol)

radical: anion | electron affinity (kcal/mol)
- [CH2]C(=O)C(=C)C: C=C(C)C([CH2-])=O | 44.1
- [NH]Cc1cc(CN)on1: [NH-]Cc1cc(CN)on1 | 29.3
- [NH]Cc1cc(CN)no1: [NH-]Cc1cc(CN)no1 | 31.4